Conformers, calculated (gas phase, atoms numbered as in the SMILES, hydrogens last, ±0.1 kcal/mol):

**C=Cc1cnncc1S(=O)(=O)CC#N**

conformer: shape | ΔE (kcal/mol)
1: C1-C2-C3-C4 -37°; C7-C8-S9-O10 -137°; C8-S9-C12-C13 -57° | 0.00
2: C1-C2-C3-C4 -29°; C7-C8-S9-O10 -20°; C8-S9-C12-C13 62° | 0.48
3: C1-C2-C3-C4 -35°; C7-C8-S9-O10 -4°; C8-S9-C12-C13 178° | 1.74
4: C1-C2-C3-C4 -136°; C7-C8-S9-O10 122°; C8-S9-C12-C13 53° | 2.57

**C[C@H](CF)NN[C@H]1[C@H]2CN(C=O)[C@H]2OCN1C#N**

1: C1-C2-C3-F4 176°; C1-C2-N5-N6 -75°; C2-N5-N6-C7 -90°; N5-N6-C7-C8 175°; C9-N10-C11-O12 -154° | 0.00
2: C1-C2-C3-F4 168°; C1-C2-N5-N6 -66°; C2-N5-N6-C7 -151°; N5-N6-C7-C8 174°; C9-N10-C11-O12 20° | 1.14
3: C1-C2-C3-F4 -174°; C1-C2-N5-N6 72°; C2-N5-N6-C7 -145°; N5-N6-C7-C8 159°; C9-N10-C11-O12 -19° | 1.84
4: C1-C2-C3-F4 -56°; C1-C2-N5-N6 -171°; C2-N5-N6-C7 -147°; N5-N6-C7-C8 157°; C9-N10-C11-O12 -19° | 2.53
5: C1-C2-C3-F4 65°; C1-C2-N5-N6 -67°; C2-N5-N6-C7 157°; N5-N6-C7-C8 -65°; C9-N10-C11-O12 -21° | 3.00

**C[C@H](CF)NN[C@H]1[C@@H]2CN(C=O)[C@H]2OCN1C#N**

1: C1-C2-C3-F4 -173°; C1-C2-N5-N6 73°; C2-N5-N6-C7 -153°; N5-N6-C7-C8 -178°; C9-N10-C11-O12 -142° | 0.00
2: C1-C2-C3-F4 -65°; C1-C2-N5-N6 -179°; C2-N5-N6-C7 139°; N5-N6-C7-C8 173°; C9-N10-C11-O12 25° | 0.19
3: C1-C2-C3-F4 63°; C1-C2-N5-N6 -67°; C2-N5-N6-C7 144°; N5-N6-C7-C8 -63°; C9-N10-C11-O12 -142° | 0.49
4: C1-C2-C3-F4 -57°; C1-C2-N5-N6 -170°; C2-N5-N6-C7 -147°; N5-N6-C7-C8 65°; C9-N10-C11-O12 -26° | 2.48

**C[C@H](CF)NN[C@@H]1[C@H]2CN(C=O)[C@H]2OCN1C#N**

1: C1-C2-C3-F4 176°; C1-C2-N5-N6 -73°; C2-N5-N6-C7 142°; N5-N6-C7-C8 -162°; C9-N10-C11-O12 23° | 0.00
2: C1-C2-C3-F4 170°; C1-C2-N5-N6 -163°; C2-N5-N6-C7 -132°; N5-N6-C7-C8 -166°; C9-N10-C11-O12 19° | 0.70
3: C1-C2-C3-F4 -175°; C1-C2-N5-N6 71°; C2-N5-N6-C7 -148°; N5-N6-C7-C8 64°; C9-N10-C11-O12 20° | 0.71
4: C1-C2-C3-F4 -180°; C1-C2-N5-N6 69°; C2-N5-N6-C7 103°; N5-N6-C7-C8 178°; C9-N10-C11-O12 -14° | 1.11
5: C1-C2-C3-F4 -62°; C1-C2-N5-N6 -173°; C2-N5-N6-C7 -101°; N5-N6-C7-C8 -67°; C9-N10-C11-O12 -19° | 2.65

**C[C@H](CF)NN[C@@H]1[C@H]2CN(C=O)[C@@H]2OCN1C#N**

1: C1-C2-C3-F4 -56°; C1-C2-N5-N6 -70°; C2-N5-N6-C7 154°; N5-N6-C7-C8 179°; C9-N10-C11-O12 -25° | 0.00
2: C1-C2-C3-F4 57°; C1-C2-N5-N6 52°; C2-N5-N6-C7 155°; N5-N6-C7-C8 178°; C9-N10-C11-O12 140° | 0.40

**O=C(O)N(C(=O)[C@H]1CSC[C@H](Cl)C1)C1(F)C[C@H]2CCC[C@@H]2C1**

1: O1-C2-O3-H23 -4°; O1-C2-N4-C5 -35°; C2-N4-C5-O6 -139°; N4-C5-C7-C8 54°; C2-N4-C14-F15 -44°; C5 on C7 axial; Cl12 on C11 equatorial | 0.00
2: O1-C2-O3-H23 6°; O1-C2-N4-C5 51°; C2-N4-C5-O6 178°; N4-C5-C7-C8 67°; C2-N4-C14-F15 -104°; C5 on C7 axial; Cl12 on C11 equatorial | 3.38
3: O1-C2-O3-H23 -1°; O1-C2-N4-C5 12°; C2-N4-C5-O6 110°; N4-C5-C7-C8 -5°; C2-N4-C14-F15 61°; C5 on C7 equatorial; Cl12 on C11 axial | 5.74
4: O1-C2-O3-H23 -8°; O1-C2-N4-C5 -55°; C2-N4-C5-O6 -165°; N4-C5-C7-C8 84°; C2-N4-C14-F15 -27° | 6.72
5: O1-C2-O3-H23 1°; O1-C2-N4-C5 16°; C2-N4-C5-O6 115°; N4-C5-C7-C8 176°; C2-N4-C14-F15 170° | 7.89